Computed positions (pm), a relaxed molecule. Atoms in no particular order

27
C10H16Si
C -51.3 50.2 151.9
C 133.9 59.7 -326.6
H 190.1 -166.3 164.4
H -96.0 201.7 2.2
C 145.9 43.2 -86.4
C -38.8 -64.4 49.3
H -141.8 -91.6 -200.9
C 21.3 -19.9 -81.9
H 177.3 90.4 -420.8
H -208.2 -43.8 267.4
H 200.2 61.6 5.5
C 10.3 -3.6 -323.7
H -142.8 246.1 166.7
H -10.5 -287.5 216.9
H 49.0 89.1 171.8
H 297.9 132.0 -208.6
H -122.7 84.5 353.1
H -140.1 -101.1 28.8
H 84.7 -304.5 -2.5
H -43.3 -22.3 -415.7
C -136.5 163.5 95.7
C -110.1 1.3 283.8
H -46.9 -73.0 332.3
C 201.5 83.0 -207.4
Si 60.4 -212.9 110.7
C -45.3 -42.8 -202.3
H -238.0 127.9 76.5

SMILES: CC(C)[C@H]([SiH3])c1ccccc1